## Tautomeric equilibria (calculated, gas phase, 298.15 K, from a machine-learned potential, ±0.5 kcal/mol)

tautomer A: tautomer B | ΔH (A to B) (kcal/mol) | ΔG (A to B) (kcal/mol)
CC(C)=C1C=CC=N1: C=C(C)c1ccc[nH]1 | -7.9 | -7.7
C=CCC1=NC(c2ccncc2)=CC1: C=CCc1ccc(-c2ccncc2)[nH]1 | -13.5 | -13.4
C=CCC1=NC(=C2C=CNC=C2)C=C1: C=CCc1ccc(-c2ccncc2)[nH]1 | -19.3 | -19.3
C=CC=c1ccc(=C(C)O)[nH]1: C=CCc1ccc(C(C)=O)[nH]1 | -23.0 | -22.8
C=CCC1=NC(C(=C)O)C=C1: C=CCc1ccc(C(C)=O)[nH]1 | -31.9 | -33.0
C=CCC1=NC(=C(C)O)C=C1: C=CCc1ccc(C(C)=O)[nH]1 | -14.6 | -15.3
C=CC=C1C=CC(C(C)=O)N1: C=CCc1ccc(C(C)=O)[nH]1 | -21.3 | -21.7